Calculated reaction energies (gas phase, 298.15 K, machine-learned potential, ±0.04 eV):

reaction,type,heat of reaction (eV)
C#C (acetylene) + CC(=O)Oc1c[nH]c2cc(C)ccc12 -> C#Cc1ccc2c(OC(C)=O)c[nH]c2c1 + C (methane),reverse of the exchange of groups with methane,-0.373